## Computed isomers of C9H12OSSi (isolated molecules, 298.15 K, ±0.2 kcal/mol)

| isomer | relative enthalpy (kcal/mol) |
| --- | --- |
| C=C[C@H](S/C=C/[SiH3])c1ccco1 | 0.0 |
| C=C[C@H](S/C=C\[SiH3])c1ccco1 | 1.0 |